## Reaction enthalpies from bond strengths (computed, gas phase, 298.15 K, bond dissociation enthalpies in kcal/mol, from a machine-learned potential, ±0.6 kcal/mol)

CN(C)c1cccc(C(=O)NCC2CC2)c1 + chloromethane (CCl) -> CCNC(=O)c1cccc(N(C)C)c1 + chlorocyclopropane (ClC1CC1)
Broken: C-C in CN(C)c1cccc(C(=O)NCC2CC2)c1 92.0, C-Cl in chloromethane (CCl) 83.6
Formed: C-C in CCNC(=O)c1cccc(N(C)C)c1 83.1, C-Cl in chlorocyclopropane (ClC1CC1) 91.7
ΔH = 175.6 - 174.8 = 0.8 kcal/mol

CN(C)c1cccc(C(=O)NCCN)c1 + chloromethane (CCl) -> methane (C) + CN(C)c1cccc(C(=O)NC(Cl)CN)c1
Broken: H-C in CN(C)c1cccc(C(=O)NCCN)c1 90.7, C-Cl in chloromethane (CCl) 83.6
Formed: H-C in methane (C) 104.7, C-Cl in CN(C)c1cccc(C(=O)NC(Cl)CN)c1 79.6
ΔH = 174.3 - 184.3 = -10.0 kcal/mol